Geometry and vibrations of C[C@H]1CCN[C@@H]2[C@H](CCO[C@H]2[Si](C)(C)C)C1, C13H27NOSi (calculated, isolated molecules, Å, at the energy minimum)

Vibrational wavenumbers, cm⁻¹: 34, 48, 81, 93, 109, 138, 152, 155, 164, 171, 180, 198, 210, 223, 249, 259, 289, 302, 333, 345, 359, 375, 393, 435, 476, 485, 540, 562, 584, 632, 679, 699, 703, 730, 761, 766, 776, 794, 851, 861, 867, 870, 880, 885, 934, 940, 967, 991, 996, 1030, 1039, 1055, 1080, 1112, 1124, 1134, 1141, 1156, 1174, 1201, 1212, 1229, 1249, 1256, 1272, 1278, 1281, 1289, 1301, 1304, 1334, 1335, 1360, 1364, 1371, 1379, 1386, 1389, 1399, 1408, 1410, 1416, 1456, 1462, 1463, 1468, 1471, 1478, 1481, 1486, 1487, 1500, 1504, 1505, 1510, 1520, 2892, 2971, 2985, 3000, 3005, 3009, 3019, 3022, 3024, 3025, 3027, 3028, 3032, 3049, 3059, 3070, 3077, 3096, 3098, 3099, 3106, 3107, 3108, 3116, 3125, 3131, 3487
Zero-point energy: 1014.1 kJ/mol
Entropy at 298.15 K (vibrations below 60 cm^-1 counted as 60): 575.4 J/(mol K)
Rotational constants (GHz): 0.789, 0.312, 0.252

43
C13H27NOSi
C 2.9215 3.2004 -0.5084
C 2.8160 1.8476 0.1871
C 1.9201 1.9729 1.4233
C 1.3120 0.6716 1.9491
N 0.0694 0.2627 1.3036
C 0.1450 -0.2301 -0.0639
C 0.8775 0.6557 -1.0880
C 0.6670 0.0691 -2.4843
C -0.7965 -0.1875 -2.7694
O -1.3548 -1.0637 -1.8081
C -1.2981 -0.5115 -0.4941
Si -2.2220 -1.7262 0.6492
C -3.6429 -2.4171 -0.3461
C -2.9135 -0.8660 2.1579
C -1.0590 -3.0995 1.1449
C 2.3764 0.7550 -0.7931
H 3.2052 3.9823 0.1970
H 1.9614 3.4822 -0.9456
H 3.6619 3.1796 -1.3081
H 3.8167 1.5713 0.5325
H 1.0933 2.6567 1.2019
H 2.4977 2.4525 2.2175
H 2.0252 -0.1522 1.8689
H 1.0918 0.7892 3.0113
H -0.5809 1.0404 1.3372
H 0.6769 -1.1895 -0.0353
H 0.4178 1.6525 -1.0615
H 1.2108 -0.8771 -2.5609
H 1.0819 0.7442 -3.2369
H -1.3550 0.7588 -2.7658
H -0.9366 -0.6658 -3.7374
H -1.8355 0.4558 -0.5014
H -4.3129 -1.6210 -0.6751
H -4.2273 -3.1223 0.2474
H -3.2784 -2.9295 -1.2355
H -3.5854 -1.5378 2.6959
H -3.4913 0.0178 1.8804
H -2.1181 -0.5581 2.8341
H -0.6435 -3.5907 0.2638
H -1.5802 -3.8562 1.7335
H -0.2352 -2.7125 1.7453
H 2.7089 -0.2220 -0.4303
H 2.9129 0.9181 -1.7327